## Reaction thermochemistry (calculated, gas phase, 298.15 K, ±0.7 kcal/mol)

reaction	type	heat of reaction (kcal/mol)
CC(Cl)(CS(C)(=O)=O)C(=O)O + hydrogen chloride (Cl) = CC(CS(C)(=O)=O)C(=O)O + chlorine (ClCl)	reverse of the chlorination of a saturated carbon	26.1
C=CCN(C)C + Cc1cccc(N)c1 = CN(C)CC=Cc1cccc(N)c1 + methane (C)	reverse of the exchange of groups with methane	-7.4
C=Cc1cc(S(C)(=O)=O)on1 = C#Cc1cc(S(C)(=O)=O)on1 + hydrogen ([H][H])	reverse of the hydrogenation of the C#C bond to C=C	47.4
[N-]=[N+]=NC(Cl)c1ccncc1 + hydrogen chloride (Cl) = [N-]=[N+]=NCc1ccncc1 + chlorine (ClCl)	reverse of the chlorination of a saturated carbon	29.1
O=S(=O)(O)OC(S)Cl + hydrogen chloride (Cl) = O=S(=O)(O)OCS + chlorine (ClCl)	reverse of the chlorination of a saturated carbon	23.1
CC(=O)CC=C(C)C1CC1 + methyl formate (COC=O) = COC(=O)C(=CCC(C)=O)C1CC1 + methane (C)	reverse of the exchange of groups with methane	-9.4